Calculated reaction enthalpies from bond strengths (isolated molecules, 298.15 K, bond dissociation enthalpies in kJ/mol, ±2 kJ/mol)

C=CC=CC(CC#N)OC=C + N (ammonia) -> N#CN + C=CC=CC(C)OC=C
Broken: C-C in C=CC=CC(CC#N)OC=C 504.7, N-H in N (ammonia) 448.6
Formed: C-N in N#CN 489.3, C-H in C=CC=CC(C)OC=C 430.8
ΔH = 953.3 - 920.1 = 33.2 kJ/mol

[N-]=[N+]=CC1CCCC(F)C1 + C (methane) -> CC1CCCC(C=[N+]=[N-])C1 + F (hydrogen fluoride)
Broken: C-F in [N-]=[N+]=CC1CCCC(F)C1 481.7, C-H in C (methane) 438.0
Formed: C-C in CC1CCCC(C=[N+]=[N-])C1 373.2, F-H in F (hydrogen fluoride) 570.3
ΔH = 919.7 - 943.5 = -23.8 kJ/mol